Computed bond strengths of COC1CCC([N+](=O)[O-])C1 (gas phase, 298.15 K, ±0.5 kcal/mol)

| bond | radicals formed | bond dissociation enthalpy (kcal/mol) |
| --- | --- | --- |
| C-H | COC1[CH]CC([N+](=O)[O-])C1 + [H] | 99.2 |
| C-H | COC1[CH]C([N+](=O)[O-])CC1 + [H] | 98.9 |
| C-H | COC1C[CH]C([N+](=O)[O-])C1 + [H] | 97.9 |
| C-H | [CH2]OC1CCC([N+](=O)[O-])C1 + [H] | 95.8 |
| C-H | CO[C]1CCC([N+](=O)[O-])C1 + [H] | 95.2 |
| C-H | COC1CC[C]([N+](=O)[O-])C1 + [H] | 92.5 |
| C-O | C[O] + O=[N+]([O-])C1C[CH]CC1 | 85.5 |
| C-O | [CH3] + [O]C1CCC([N+](=O)[O-])C1 | 84.4 |
| C-N | COC1C[CH]CC1 + O=[N+][O-] | 61.5 |